# Vibrations of CS/C=C/N(C)CC#N, C6H10N2S (calculated, gas phase, harmonic)

Vibrational wavenumbers, cm⁻¹: 39, 54, 103, 115, 148, 189, 211, 244, 290, 316, 350, 390, 454, 508, 613, 729, 797, 860, 893, 899, 959, 976, 989, 997, 1097, 1156, 1215, 1233, 1306, 1348, 1355, 1373, 1401, 1460, 1474, 1475, 1490, 1498, 1520, 1667, 2285, 3000, 3046, 3073, 3098, 3124, 3137, 3140, 3148, 3169, 3178
Zero-point energy: 4.190 eV
Entropy at 298.15 K (vibrations below 60 cm^-1 counted as 60): 434.4 J/(mol K)
Rotational constants (GHz): 2.378, 0.649, 0.581